Computed reaction enthalpies from bond strengths (isolated molecules, 298.15 K, bond dissociation enthalpies in kJ/mol, machine-learned potential, ±2 kJ/mol)

O=C(C=CCO)OCOC(F)(F)F + Br (hydrogen bromide) → O=C(Br)C=CCO + OCOC(F)(F)F; broken C-O in O=C(C=CCO)OCOC(F)(F)F 399.1, Br-H in Br (hydrogen bromide) 364.7; formed C-Br in O=C(Br)C=CCO 289.0, O-H in OCOC(F)(F)F 444.7; ΔH 763.8 - 733.7 = 30.1 kJ/mol

O=C(C=CF)OCCl + C (methane) → COCCl + O=CC=CF; broken O-C in O=C(C=CF)OCCl 400.0, C-H in C (methane) 438.0; formed O-C in COCCl 351.9, C-H in O=CC=CF 376.2; ΔH 838.0 - 728.1 = 109.9 kJ/mol

O=C(C=CF)OCc1ccco1 + C (methane) → CF (fluoromethane) + C=CC(=O)OCc1ccco1; broken F-C in O=C(C=CF)OCc1ccco1 523.3, C-H in C (methane) 438.0; formed F-C in CF (fluoromethane) 461.5, C-H in C=CC(=O)OCc1ccco1 469.8; ΔH 961.3 - 931.3 = 30.0 kJ/mol

O=C(C=C[SiH3])OCC(F)(F)F + [H][H] (hydrogen) → O=C(C=C[SiH3])OCC(F)F + F (hydrogen fluoride); broken C-F in O=C(C=C[SiH3])OCC(F)(F)F 532.1, H-H in [H][H] (hydrogen) 435.4; formed C-H in O=C(C=C[SiH3])OCC(F)F 429.8, F-H in F (hydrogen fluoride) 570.3; ΔH 967.5 - 1000.1 = -32.6 kJ/mol